Computed enthalpies of isomers (gas phase, 298.15 K)

C9H16O2 (±0.009 eV):

isomer: enthalpy above the lowest of these (eV)
OCC[C@@H]1C[C@H]2OCCC[C@@H]12: 0.000
OCC[C@@H]1C[C@@H]2OCCC[C@H]12: 0.083
OCC[C@@H]1C[C@@H]2OCCC[C@@H]12: 0.304
OCC[C@@H]1C[C@H]2OCCC[C@H]12: 0.396

C12H23N3O (±0.03 eV):

O=C(N[C@@H]1CNCN1)C1CCCCCCC1: 0.000
CC(C)(C)[C@H]1NC[C@H]([C@@](C)(C#N)CO)CN1: 0.297

C7H15NOSi (±0.02 eV):

C/C=N/C(=O)C[Si](C)(C)C: 0.000
C[Si](C)(C)C[C@@H](C#N)CO: 0.220
CCC(=O)/N=C\[Si](C)(C)C: 0.392
C=CCC/N=C(\C[SiH3])OC: 2.365
C=C[C@@H](C[Si](C)(C)C)N=O: 2.723